**Computed conformers (gas phase, atoms numbered as in the SMILES, hydrogens last, machine-learned potential, ±0.1 kcal/mol)**

C[C@@H]1C[C@@H](OC[C@@H]2CCCC[C@@H]3CCCC[C@H]32)CCC[C@@H]1F

conformer  shape                                                                                                ΔE (kcal/mol)
1          C3-C4-O5-C6 -83°; C4-O5-C6-C7 161°; O5-C6-C7-C8 74°; C11 on C12 equatorial; C7 on C17 equatorial     0.00
2          C3-C4-O5-C6 -86°; C4-O5-C6-C7 -84°; O5-C6-C7-C8 -60°; C11 on C12 equatorial; C7 on C17 equatorial    1.07
3          C3-C4-O5-C6 -64°; C4-O5-C6-C7 -59°; O5-C6-C7-C8 -52°; C11 on C12 equatorial; C7 on C17 equatorial    1.51
4          C3-C4-O5-C6 -143°; C4-O5-C6-C7 -178°; O5-C6-C7-C8 85°; C11 on C12 equatorial; C7 on C17 equatorial   1.55
5          C3-C4-O5-C6 -165°; C4-O5-C6-C7 -107°; O5-C6-C7-C8 -48°; C11 on C12 equatorial; C7 on C17 equatorial  1.98

C[C@@H]1C[C@@H](OC[C@H]2CCCC[C@H]3CCCC[C@H]32)CCC[C@@H]1F

conformer  shape                                                                                          ΔE (kcal/mol)
1          C3-C4-O5-C6 -155°; C4-O5-C6-C7 177°; O5-C6-C7-C8 57°; C11 on C12 axial; C7 on C17 equatorial   0.00
2          C3-C4-O5-C6 -122°; C4-O5-C6-C7 -73°; O5-C6-C7-C8 172°; C11 on C12 axial; C7 on C17 equatorial  0.25
3          C3-C4-O5-C6 73°; C4-O5-C6-C7 -165°; O5-C6-C7-C8 70°; C11 on C12 axial; C7 on C17 equatorial    2.18
4          C3-C4-O5-C6 -61°; C4-O5-C6-C7 -160°; O5-C6-C7-C8 54°; C11 on C12 axial; C7 on C17 equatorial   2.53
5          C3-C4-O5-C6 -163°; C4-O5-C6-C7 163°; O5-C6-C7-C8 -52°; C11 on C12 axial; C7 on C17 equatorial  3.53

C[C@@H]1C[C@H](OC[C@@H]2CCCC[C@@H]3CCCC[C@@H]32)CCC[C@@H]1F

conformer  shape                                                                                         ΔE (kcal/mol)
1          C3-C4-O5-C6 152°; C4-O5-C6-C7 176°; O5-C6-C7-C8 -68°; C11 on C12 axial; C7 on C17 equatorial  0.00
2          C3-C4-O5-C6 63°; C4-O5-C6-C7 165°; O5-C6-C7-C8 -66°; C11 on C12 axial; C7 on C17 equatorial   0.07
3          C3-C4-O5-C6 151°; C4-O5-C6-C7 177°; O5-C6-C7-C8 53°; C11 on C12 axial; C7 on C17 equatorial   0.36
4          C3-C4-O5-C6 157°; C4-O5-C6-C7 173°; O5-C6-C7-C8 -57°; C11 on C12 equatorial; C7 on C17 axial  1.37
5          C3-C4-O5-C6 -74°; C4-O5-C6-C7 167°; O5-C6-C7-C8 -67°; C11 on C12 axial; C7 on C17 equatorial  1.96

O=C(Nc1ccncn1)c1ccnc2onc(/C=N/O)c12

conformer  shape                                                                                               ΔE (kcal/mol)
1          O1-C2-N3-C4 19°; C2-N3-C4-C5 -10°; O1-C2-C10-C11 67°; N16-C17-C18-N19 -173°; C18-N19-O20-H29 179°   0.00
2          O1-C2-N3-C4 -21°; C2-N3-C4-C5 10°; O1-C2-C10-C11 -77°; N16-C17-C18-N19 179°; C18-N19-O20-H29 -179°  0.07
3          O1-C2-N3-C4 -2°; C2-N3-C4-C5 -1°; O1-C2-C10-C11 141°; N16-C17-C18-N19 40°; C18-N19-O20-H29 -179°    2.65
4          O1-C2-N3-C4 1°; C2-N3-C4-C5 4°; O1-C2-C10-C11 -144°; N16-C17-C18-N19 31°; C18-N19-O20-H29 -179°     3.35